**Proton affinities of Fc1cccc(CCS)c1, calculated (isolated molecules, 298.15 K, machine-learned potential, ±0.5 kcal/mol)**

ion formed: atom; proton affinity (kcal/mol)
Fc1cccc(CC[SH2+])c1: S; 193.1